Calculated positions (pm), a relaxed molecule. Atoms in the order of the SMILES, hydrogens last

atom	x (pm)	y (pm)	z (pm)
C1	239.6	104.9	-98.9
C2	116.5	20.5	-130.8
C3	163.7	-119.3	-172.5
C4	42.4	85.8	-248.1
C5	22.3	8.8	-11.6
C6	-95.7	-65.7	-23.1
C7	-184.4	-79.1	82.4
C8	-158.5	-17.5	205.3
C9	-248.6	-28.7	318.9
N10	-358.1	-98.0	308.6
N11	-452.8	-159.8	294.7
C12	-41.2	56.9	218.0
C13	47.1	69.6	111.4
H14	303.6	110.0	-187.0
H15	212.3	206.9	-71.5
H16	298.0	61.6	-17.6
H17	216.4	-168.1	-90.4
H18	80.0	-182.8	-201.3
H19	231.6	-112.2	-257.6
H20	-44.2	27.1	-278.3
H21	7.9	185.6	-220.8
H22	109.0	94.7	-334.1
H23	-119.3	-114.8	-116.5
H24	-274.5	-137.6	68.8
H25	-231.1	17.6	414.4
H26	-18.6	105.4	312.1
H27	136.6	128.3	125.8

SMILES: CC(C)(C)c1ccc(C=[N+]=[N-])cc1